**Bond lengths and angles (calculated, isolated molecules, atoms numbered as in the SMILES, hydrogens last)**

CC/C=N/CS(C)(=O)=O:

| bond | length (Å) |
| --- | --- |
| C1-C2 | 1.518 |
| C2-C3 | 1.493 |
| C3=N4 | 1.271 |
| N4-C5 | 1.439 |
| C5-S6 | 1.792 |
| S6-C7 | 1.763 |
| S6=O8 | 1.434 |
| S6=O9 | 1.434 |
| C1-H10 | 1.088 |
| C1-H11 | 1.088 |
| C1-H12 | 1.088 |
| C2-H13 | 1.093 |
| C2-H14 | 1.094 |
| C3-H15 | 1.095 |
| C5-H16 | 1.096 |
| C5-H17 | 1.088 |
| C7-H18 | 1.086 |
| C7-H19 | 1.087 |
| C7-H20 | 1.086 |

| angle | value (degrees) |
| --- | --- |
| C1-C2-C3 | 114.4 |
| C2-C3-N4 | 122.4 |
| C3-N4-C5 | 116.1 |
| N4-C5-S6 | 110.2 |
| C5-S6-C7 | 103.6 |
| C5-S6-O8 | 106.9 |
| C5-S6-O9 | 107.6 |
| C7-S6-O8 | 109.0 |
| C7-S6-O9 | 108.3 |
| O8-S6-O9 | 120.2 |

CC(C)(C)c1cc(C#N)no1:

| bond | length (Å) |
| --- | --- |
| C1-C2 | 1.525 |
| C2-C3 | 1.532 |
| C2-C4 | 1.532 |
| C2-C5 | 1.497 |
| C5:C6 | 1.358 |
| C6:C7 | 1.419 |
| C7-C8 | 1.429 |
| C8#N9 | 1.157 |
| C7:N10 | 1.314 |
| N10:O11 | 1.380 |
| O11:C5 | 1.350 |
| C1-H12 | 1.089 |
| C1-H13 | 1.090 |
| C1-H14 | 1.090 |
| C3-H15 | 1.088 |
| C3-H16 | 1.090 |
| C3-H17 | 1.090 |
| C4-H18 | 1.090 |
| C4-H19 | 1.090 |
| C4-H20 | 1.089 |
| C6-H21 | 1.073 |

| angle | value (degrees) |
| --- | --- |
| C1-C2-C3 | 109.9 |
| C1-C2-C4 | 110.0 |
| C1-C2-C5 | 109.0 |
| C3-C2-C4 | 109.8 |
| C3-C2-C5 | 109.0 |
| C4-C2-C5 | 109.1 |
| C2-C5-C6 | 134.0 |
| C2-C5-O11 | 116.7 |
| C6-C5-O11 | 109.3 |
| C5-C6-C7 | 103.3 |
| C6-C7-C8 | 127.6 |
| C6-C7-N10 | 112.5 |
| C8-C7-N10 | 119.9 |
| C7-C8-N9 | 177.4 |

N#C[C@@]1(C(N)=O)C[C@@](NO)(SC2CCCC2)CCC[C@@H]1C(=O)CO:

| bond | length (Å) |
| --- | --- |
| N1#C2 | 1.157 |
| C2-C3 | 1.471 |
| C3-C4 | 1.547 |
| C4-N5 | 1.350 |
| C4=O6 | 1.215 |
| C3-C7 | 1.550 |
| C7-C8 | 1.531 |
| C8-N9 | 1.466 |
| N9-O10 | 1.435 |
| C8-S11 | 1.844 |
| S11-C12 | 1.811 |
| C12-C13 | 1.526 |
| C13-C14 | 1.527 |
| C14-C15 | 1.544 |
| C15-C16 | 1.546 |
| C8-C17 | 1.534 |
| C17-C18 | 1.529 |
| C18-C19 | 1.526 |
| C19-C20 | 1.538 |
| C20-C21 | 1.520 |
| C21=O22 | 1.214 |
| C21-C23 | 1.510 |
| C23-O24 | 1.397 |
| C20-C3 | 1.551 |
| C16-C12 | 1.535 |
| N5-H25 | 1.004 |
| N5-H26 | 1.004 |
| C7-H27 | 1.088 |
| C7-H28 | 1.087 |
| N9-H29 | 1.016 |
| O10-H30 | 0.960 |
| C12-H31 | 1.090 |
| C13-H32 | 1.087 |
| C13-H33 | 1.093 |
| C14-H34 | 1.088 |
| C14-H35 | 1.091 |
| C15-H36 | 1.089 |
| C15-H37 | 1.089 |
| C16-H38 | 1.091 |
| C16-H39 | 1.089 |
| C17-H40 | 1.092 |
| C17-H41 | 1.092 |
| C18-H42 | 1.091 |
| C18-H43 | 1.090 |
| C19-H44 | 1.093 |
| C19-H45 | 1.093 |
| C20-H46 | 1.094 |
| C23-H47 | 1.096 |
| C23-H48 | 1.093 |
| O24-H49 | 0.966 |

| angle | value (degrees) |
| --- | --- |
| N1-C2-C3 | 173.9 |
| C2-C3-C4 | 108.0 |
| C2-C3-C7 | 114.3 |
| C2-C3-C20 | 107.0 |
| C4-C3-C7 | 105.3 |
| C4-C3-C20 | 107.4 |
| C7-C3-C20 | 114.6 |
| C3-C4-N5 | 116.1 |
| C3-C4-O6 | 120.2 |
| N5-C4-O6 | 123.6 |
| C3-C7-C8 | 118.3 |
| C7-C8-N9 | 107.3 |
| C7-C8-S11 | 111.2 |
| C7-C8-C17 | 115.6 |

N#C[C@@]1(C(N)=O)C[C@@](NO)(SC2CCCC2)CCC[C@H]1C(=O)CO:

| bond | length (Å) |
| --- | --- |
| N1#C2 | 1.157 |
| C2-C3 | 1.467 |
| C3-C4 | 1.550 |
| C4-N5 | 1.348 |
| C4=O6 | 1.216 |
| C3-C7 | 1.548 |
| C7-C8 | 1.544 |
| C8-N9 | 1.475 |
| N9-O10 | 1.447 |
| C8-S11 | 1.833 |
| S11-C12 | 1.812 |
| C12-C13 | 1.533 |
| C13-C14 | 1.544 |
| C14-C15 | 1.546 |
| C15-C16 | 1.528 |
| C8-C17 | 1.540 |
| C17-C18 | 1.528 |
| C18-C19 | 1.522 |
| C19-C20 | 1.534 |
| C20-C21 | 1.512 |
| C21=O22 | 1.214 |
| C21-C23 | 1.506 |
| C23-O24 | 1.397 |
| C20-C3 | 1.546 |
| C16-C12 | 1.527 |
| N5-H25 | 1.005 |
| N5-H26 | 1.005 |
| C7-H27 | 1.088 |
| C7-H28 | 1.088 |
| N9-H29 | 1.017 |
| O10-H30 | 0.960 |
| C12-H31 | 1.091 |
| C13-H32 | 1.091 |
| C13-H33 | 1.088 |
| C14-H34 | 1.089 |
| C14-H35 | 1.088 |
| C15-H36 | 1.091 |
| C15-H37 | 1.088 |
| C16-H38 | 1.092 |
| C16-H39 | 1.089 |
| C17-H40 | 1.092 |
| C17-H41 | 1.094 |
| C18-H42 | 1.092 |
| C18-H43 | 1.088 |
| C19-H44 | 1.093 |
| C19-H45 | 1.092 |
| C20-H46 | 1.090 |
| C23-H47 | 1.094 |
| C23-H48 | 1.097 |
| O24-H49 | 0.966 |

| angle | value (degrees) |
| --- | --- |
| N1-C2-C3 | 176.2 |
| C2-C3-C4 | 110.0 |
| C2-C3-C7 | 110.2 |
| C2-C3-C20 | 112.3 |
| C4-C3-C7 | 103.2 |
| C4-C3-C20 | 107.7 |
| C7-C3-C20 | 113.1 |
| C3-C4-N5 | 117.2 |
| C3-C4-O6 | 118.8 |
| N5-C4-O6 | 123.9 |
| C3-C7-C8 | 120.0 |
| C7-C8-N9 | 107.5 |
| C7-C8-S11 | 111.6 |
| C7-C8-C17 | 117.5 |